Geometry, computed (gas phase, Å, at the energy minimum)

29
C11H11N3O3S
O 1.3286 -2.3320 2.0832
H -4.2280 0.5969 -3.3146
C 0.4279 0.5946 0.6259
H 2.3280 3.4010 0.6535
O -1.6599 1.1964 2.0630
C 1.6749 -2.6559 0.7560
C 2.0388 2.3788 0.4596
C -3.6442 0.5520 -2.4067
H 1.4039 -2.0211 -1.2657
H 3.8720 1.8525 -0.5263
C -3.2202 1.3038 -0.3375
N -2.6680 -0.3550 -2.4010
C 2.9018 1.5086 -0.1969
O -1.2638 -1.2025 1.5686
H -3.4169 1.9597 0.4984
H 0.1093 2.5707 1.3867
C 1.2817 -0.3054 -0.0299
C 1.0000 -1.7611 -0.2854
C 0.7971 1.9211 0.8670
H 1.4309 -3.6977 0.5255
N -3.9687 1.4007 -1.4254
H -0.0651 -1.9631 -0.3175
H 2.7578 -2.5452 0.6923
H 3.2026 -0.4739 -0.9422
H 0.3764 -2.1947 2.1204
N -1.9266 -0.4538 -1.3021
C -2.1977 0.3558 -0.2922
C 2.5222 0.1956 -0.4324
S -1.1945 0.1735 1.1758
SMILES: O=S(=O)(c1cncnn1)c1ccccc1CCO